## Conformers of C=C(C)/C=C\OCC1CCC1 (computed, isolated molecules, atoms numbered as in the SMILES, hydrogens last, from a machine-learned potential, ±0.4 kJ/mol)

conformer,shape,relative energy (kJ/mol)
1,C1-C2-C4-C5 -178°; C4-C5-O6-C7 -166°; C5-O6-C7-C8 -176°; O6-C7-C8-C9 -67°,0.00
2,C1-C2-C4-C5 179°; C4-C5-O6-C7 174°; C5-O6-C7-C8 175°; O6-C7-C8-C9 -69°,0.18
3,C1-C2-C4-C5 -178°; C4-C5-O6-C7 -161°; C5-O6-C7-C8 78°; O6-C7-C8-C9 178°,1.19
4,C1-C2-C4-C5 180°; C4-C5-O6-C7 178°; C5-O6-C7-C8 -122°; O6-C7-C8-C9 175°,4.67